Distorted molecules: calculated positions (Å) and forces (eV/Å, ±0.009); atoms in the order of the SMILES, hydrogens last

CC(=O)c1ccc(B(O)O)o1:

Energy above the relaxed shape: 0.48 eV

| atom | x (Å) | y (Å) | z (Å) | Fx (eV/Å) | Fy (eV/Å) | Fz (eV/Å) |
| --- | --- | --- | --- | --- | --- | --- |
| C1 | -2.88 | -0.82 | -0.05 | 0.02 | 0.02 | -0.01 |
| C2 | -1.72 | -1.74 | -0.31 | -0.10 | -0.01 | 0.02 |
| O3 | -1.86 | -2.92 | -0.57 | 0.04 | 0.02 | 0.00 |
| C4 | -0.37 | -1.16 | -0.24 | 0.13 | 0.08 | 0.00 |
| C5 | 0.86 | -1.72 | -0.42 | 0.05 | -0.12 | -0.03 |
| C6 | 1.79 | -0.68 | -0.23 | -0.15 | -0.22 | -0.04 |
| C7 | 1.08 | 0.46 | 0.06 | 0.04 | -1.70 | -0.39 |
| B8 | 1.62 | 1.82 | 0.33 | -5.20 | 3.93 | 1.09 |
| O9 | 2.86 | 2.14 | 0.35 | 3.33 | 0.13 | -0.12 |
| O10 | 0.55 | 2.84 | 0.60 | 1.78 | -2.15 | -0.55 |
| O11 | -0.26 | 0.16 | 0.05 | 0.12 | 0.22 | 0.05 |
| H12 | -3.81 | -1.38 | -0.14 | -0.01 | -0.01 | 0.00 |
| H13 | -2.80 | -0.39 | 0.95 | 0.01 | 0.00 | 0.00 |
| H14 | -2.87 | 0.01 | -0.75 | 0.00 | 0.00 | 0.01 |
| H15 | 1.04 | -2.76 | -0.66 | -0.01 | 0.02 | 0.01 |
| H16 | 2.87 | -0.73 | -0.29 | 0.01 | -0.01 | 0.00 |
| H17 | 3.13 | 3.05 | 0.53 | -0.25 | -0.13 | -0.02 |
| H18 | 0.87 | 3.72 | 0.78 | 0.17 | -0.08 | -0.02 |

C/N=C(\O)Cc1ccc(F)cc1:

Energy above the relaxed shape: 0.43 eV

| atom | x (Å) | y (Å) | z (Å) | Fx (eV/Å) | Fy (eV/Å) | Fz (eV/Å) |
| --- | --- | --- | --- | --- | --- | --- |
| C1 | -0.57 | 3.76 | -0.34 | -0.75 | -1.16 | -1.65 |
| N2 | -0.75 | 2.44 | -1.06 | -2.60 | 3.88 | -0.27 |
| C3 | 0.04 | 1.56 | -0.77 | 2.34 | -2.77 | 0.83 |
| O4 | 1.06 | 1.75 | 0.11 | 0.37 | 0.00 | 0.40 |
| C5 | -0.02 | 0.21 | -1.41 | 1.33 | -0.35 | -1.30 |
| C6 | 0.05 | -0.93 | -0.42 | -2.53 | 1.68 | 0.21 |
| C7 | 1.11 | -1.77 | -0.27 | 2.15 | -0.39 | -1.12 |
| C8 | 1.13 | -2.76 | 0.69 | 1.24 | -0.05 | -0.74 |
| C9 | 0.07 | -2.89 | 1.50 | -1.01 | -1.14 | 1.17 |
| F10 | 0.08 | -3.88 | 2.43 | 0.10 | 0.13 | -0.05 |
| C11 | -1.07 | -2.13 | 1.42 | -0.37 | 2.33 | -1.03 |
| C12 | -1.05 | -1.06 | 0.44 | -0.42 | -2.00 | 1.61 |
| H13 | -0.57 | 3.61 | 0.71 | 0.13 | -0.03 | 0.92 |
| H14 | -1.38 | 4.41 | -0.64 | -0.01 | -0.09 | 0.05 |
| H15 | 0.35 | 4.19 | -0.68 | 0.61 | 0.35 | 0.06 |
| H16 | 1.46 | 0.90 | 0.31 | -0.02 | 0.06 | -0.02 |
| H17 | -0.91 | 0.22 | -2.04 | 0.09 | -0.34 | 0.25 |
| H18 | 0.87 | 0.12 | -2.10 | -0.80 | 0.18 | 0.54 |
| H19 | 1.98 | -1.67 | -0.96 | -0.75 | -0.09 | 0.62 |
| H20 | 1.98 | -3.43 | 0.76 | -0.04 | -0.05 | 0.16 |
| H21 | -1.88 | -2.25 | 2.14 | 0.32 | -0.01 | -0.46 |
| H22 | -1.95 | -0.42 | 0.39 | 0.63 | -0.15 | -0.21 |